**Interaction energies (calculated, gas phase, molecules kept rigid in the shapes that they have in contact, zero with the same shapes far apart, ±0.1 kcal/mol)**

C#C[C@@H](O)S and hydrogen cyanide (C#N), O···H:

{"distance_angstrom": 1.70, "interaction_energy_kcal_per_mol": -2.8}
{"distance_angstrom": 1.90, "interaction_energy_kcal_per_mol": -5.1}
{"distance_angstrom": 2.10, "interaction_energy_kcal_per_mol": -5.5}
{"distance_angstrom": 2.30, "interaction_energy_kcal_per_mol": -5.3}
{"distance_angstrom": 2.50, "interaction_energy_kcal_per_mol": -4.8}
{"distance_angstrom": 2.80, "interaction_energy_kcal_per_mol": -3.9}
{"distance_angstrom": 3.10, "interaction_energy_kcal_per_mol": -3.1}
{"distance_angstrom": 3.60, "interaction_energy_kcal_per_mol": -2.1}
{"distance_angstrom": 4.10, "interaction_energy_kcal_per_mol": -1.5}
{"distance_angstrom": 5.10, "interaction_energy_kcal_per_mol": -0.8}
{"distance_angstrom": 6.10, "interaction_energy_kcal_per_mol": -0.4}
{"distance_angstrom": 8.10, "interaction_energy_kcal_per_mol": -0.2}

CP(C)CN and toluene (Cc1ccccc1), C···C:

{"distance_angstrom": 3.20, "interaction_energy_kcal_per_mol": -2.4}
{"distance_angstrom": 3.40, "interaction_energy_kcal_per_mol": -4.0}
{"distance_angstrom": 3.60, "interaction_energy_kcal_per_mol": -4.3}
{"distance_angstrom": 3.80, "interaction_energy_kcal_per_mol": -4.1}
{"distance_angstrom": 4.00, "interaction_energy_kcal_per_mol": -3.7}
{"distance_angstrom": 4.30, "interaction_energy_kcal_per_mol": -2.9}
{"distance_angstrom": 4.60, "interaction_energy_kcal_per_mol": -2.1}
{"distance_angstrom": 5.10, "interaction_energy_kcal_per_mol": -1.3}
{"distance_angstrom": 5.60, "interaction_energy_kcal_per_mol": -0.8}
{"distance_angstrom": 6.60, "interaction_energy_kcal_per_mol": -0.3}
{"distance_angstrom": 7.60, "interaction_energy_kcal_per_mol": -0.1}
{"distance_angstrom": 9.60, "interaction_energy_kcal_per_mol": 0.0}

O=[N+]([O-])CCF and bromomethane (CBr), N···Br:

{"distance_angstrom": 3.10, "interaction_energy_kcal_per_mol": -2.7}
{"distance_angstrom": 3.30, "interaction_energy_kcal_per_mol": -4.6}
{"distance_angstrom": 3.50, "interaction_energy_kcal_per_mol": -5.1}
{"distance_angstrom": 3.70, "interaction_energy_kcal_per_mol": -4.8}
{"distance_angstrom": 3.90, "interaction_energy_kcal_per_mol": -4.3}
{"distance_angstrom": 4.20, "interaction_energy_kcal_per_mol": -3.4}
{"distance_angstrom": 4.50, "interaction_energy_kcal_per_mol": -2.6}
{"distance_angstrom": 5.00, "interaction_energy_kcal_per_mol": -1.7}
{"distance_angstrom": 5.50, "interaction_energy_kcal_per_mol": -1.2}
{"distance_angstrom": 6.50, "interaction_energy_kcal_per_mol": -0.6}
{"distance_angstrom": 7.50, "interaction_energy_kcal_per_mol": -0.3}
{"distance_angstrom": 9.50, "interaction_energy_kcal_per_mol": -0.1}

C#CCO[SiH3] and chlorobenzene (Clc1ccccc1), Si···Cl:

{"distance_angstrom": 4.07, "interaction_energy_kcal_per_mol": -1.9}
{"distance_angstrom": 4.27, "interaction_energy_kcal_per_mol": -3.5}
{"distance_angstrom": 4.47, "interaction_energy_kcal_per_mol": -3.8}
{"distance_angstrom": 4.67, "interaction_energy_kcal_per_mol": -3.6}
{"distance_angstrom": 4.87, "interaction_energy_kcal_per_mol": -3.2}
{"distance_angstrom": 5.17, "interaction_energy_kcal_per_mol": -2.4}
{"distance_angstrom": 5.47, "interaction_energy_kcal_per_mol": -1.8}
{"distance_angstrom": 5.97, "interaction_energy_kcal_per_mol": -1.1}
{"distance_angstrom": 6.47, "interaction_energy_kcal_per_mol": -0.7}
{"distance_angstrom": 7.47, "interaction_energy_kcal_per_mol": -0.3}
{"distance_angstrom": 8.47, "interaction_energy_kcal_per_mol": -0.1}
{"distance_angstrom": 10.47, "interaction_energy_kcal_per_mol": 0.0}

NC(=O)[C@@H](O)S and fluoromethane (CF), H···F:

{"distance_angstrom": 1.56, "interaction_energy_kcal_per_mol": -1.6}
{"distance_angstrom": 1.76, "interaction_energy_kcal_per_mol": -5.3}
{"distance_angstrom": 1.96, "interaction_energy_kcal_per_mol": -6.1}
{"distance_angstrom": 2.16, "interaction_energy_kcal_per_mol": -5.7}
{"distance_angstrom": 2.36, "interaction_energy_kcal_per_mol": -4.9}
{"distance_angstrom": 2.66, "interaction_energy_kcal_per_mol": -3.8}
{"distance_angstrom": 2.96, "interaction_energy_kcal_per_mol": -2.8}
{"distance_angstrom": 3.46, "interaction_energy_kcal_per_mol": -1.8}
{"distance_angstrom": 3.96, "interaction_energy_kcal_per_mol": -1.2}
{"distance_angstrom": 4.96, "interaction_energy_kcal_per_mol": -0.6}
{"distance_angstrom": 5.96, "interaction_energy_kcal_per_mol": -0.3}
{"distance_angstrom": 7.96, "interaction_energy_kcal_per_mol": -0.1}

C=C(C)C(C)C and hydrogen bromide (Br), C···Br:

{"distance_angstrom": 3.25, "interaction_energy_kcal_per_mol": -2.2}
{"distance_angstrom": 3.45, "interaction_energy_kcal_per_mol": -4.2}
{"distance_angstrom": 3.65, "interaction_energy_kcal_per_mol": -4.7}
{"distance_angstrom": 3.85, "interaction_energy_kcal_per_mol": -4.4}
{"distance_angstrom": 4.05, "interaction_energy_kcal_per_mol": -3.9}
{"distance_angstrom": 4.35, "interaction_energy_kcal_per_mol": -2.9}
{"distance_angstrom": 4.65, "interaction_energy_kcal_per_mol": -2.1}
{"distance_angstrom": 5.15, "interaction_energy_kcal_per_mol": -1.2}
{"distance_angstrom": 5.65, "interaction_energy_kcal_per_mol": -0.7}
{"distance_angstrom": 6.65, "interaction_energy_kcal_per_mol": -0.3}
{"distance_angstrom": 7.65, "interaction_energy_kcal_per_mol": -0.1}
{"distance_angstrom": 9.65, "interaction_energy_kcal_per_mol": 0.0}